## Reaction thermochemistry, computed (gas phase, 298.15 K, ±3 kJ/mol)

{"reaction": "COCCC(C)C=[N+]=[N-] + water (O) ⇌ COCCC(C)CO + nitrogen (N#N)", "type": "exchange of diazo nitrogen for water", "reaction_enthalpy_kj_per_mol": -246, "gibbs_energy_of_reaction_kj_per_mol": -240}
{"reaction": "COCCC(C)C=[N+]=[N-] + chlorine (ClCl) ⇌ COCCC(C)(Cl)C=[N+]=[N-] + hydrogen chloride (Cl)", "type": "chlorination of a saturated carbon", "reaction_enthalpy_kj_per_mol": -134, "gibbs_energy_of_reaction_kj_per_mol": -130}
{"reaction": "COCCC(C)C=[N+]=[N-] + methane (C) ⇌ CC=[N+]=[N-] + CCCCOC", "type": "exchange of groups with methane", "reaction_enthalpy_kj_per_mol": 21, "gibbs_energy_of_reaction_kj_per_mol": 8}
{"reaction": "COCCC(C)C=[N+]=[N-] + chlorine (ClCl) ⇌ COC(Cl)CC(C)C=[N+]=[N-] + hydrogen chloride (Cl)", "type": "chlorination of a saturated carbon", "reaction_enthalpy_kj_per_mol": -149, "gibbs_energy_of_reaction_kj_per_mol": -145}
{"reaction": "ClCNCOc1cnnnc1 + chlorine (ClCl) ⇌ ClCNC(Cl)Oc1cnnnc1 + hydrogen chloride (Cl)", "type": "chlorination of a saturated carbon", "reaction_enthalpy_kj_per_mol": -121, "gibbs_energy_of_reaction_kj_per_mol": -118}
{"reaction": "ClCNCOc1cnnnc1 + water (O) ⇌ OCNCOc1cnnnc1 + hydrogen chloride (Cl)", "type": "exchange of chlorine for hydroxyl", "reaction_enthalpy_kj_per_mol": 17, "gibbs_energy_of_reaction_kj_per_mol": 19}
{"reaction": "ClCNCOc1cnnnc1 + nitric acid (O[N+](=O)[O-]) ⇌ O=[N+]([O-])c1nnncc1OCNCCl + water (O)", "type": "nitration of the aromatic ring with nitric acid", "reaction_enthalpy_kj_per_mol": -88, "gibbs_energy_of_reaction_kj_per_mol": -83}
{"reaction": "ClCNCOc1cnnnc1 + chlorine (ClCl) ⇌ ClC(Cl)NCOc1cnnnc1 + hydrogen chloride (Cl)", "type": "chlorination of a saturated carbon", "reaction_enthalpy_kj_per_mol": -106, "gibbs_energy_of_reaction_kj_per_mol": -102}